Reaction enthalpies from bond strengths, computed (gas phase, 298.15 K, bond dissociation enthalpies in kJ/mol, from a machine-learned potential, ±2 kJ/mol):

CSCc1ccncc1 + S → SCSCc1ccncc1 + [H][H]
Broken: C-H in CSCc1ccncc1 395.4, S-H in S 380.5
Formed: C-S in SCSCc1ccncc1 287.9, H-H in [H][H] 435.4
ΔH = 775.9 - 723.3 = 52.6 kJ/mol